## Conformers (calculated, gas phase, atoms numbered as in the SMILES, hydrogens last, from a machine-learned potential, ±0.4 kJ/mol)

### CSc1ccc2cccc(F)c2c1

conformer	shape	ΔE (kJ/mol)
1	C1-S2-C3-C4 -179°	0.00
2	C1-S2-C3-C4 60°	7.32

### CSc1ccc2cccc(NC(C)=O)c2c1

conformer	shape	ΔE (kJ/mol)
1	C1-S2-C3-C4 179°; C9-C10-N11-C12 107°; C10-N11-C12-C13 -17°	0.00
2	C1-S2-C3-C4 54°; C9-C10-N11-C12 -9°; C10-N11-C12-C13 177°	3.37
3	C1-S2-C3-C4 58°; C9-C10-N11-C12 -10°; C10-N11-C12-C13 176°	3.41
4	C1-S2-C3-C4 56°; C9-C10-N11-C12 -12°; C10-N11-C12-C13 -177°	3.55
5	C1-S2-C3-C4 12°; C9-C10-N11-C12 -2°; C10-N11-C12-C13 -179°	3.80

### CSc1ccc2cccc(S)c2c1

conformer	shape	ΔE (kJ/mol)
1	C1-S2-C3-C4 179°; C9-C10-S11-H22 128°	0.00
2	C1-S2-C3-C4 61°; C9-C10-S11-H22 133°	7.14

### CSc1cccc2ccc(C(=O)O)cc12

conformer	shape	ΔE (kJ/mol)
1	C1-S2-C3-C4 -107°; C9-C10-C11-O12 -1°; C10-C11-O13-H24 180°	0.00
2	C1-S2-C3-C4 108°; C9-C10-C11-O12 -177°; C10-C11-O13-H24 -180°	1.33
3	C1-S2-C3-C4 105°; C9-C10-C11-O12 -19°; C10-C11-O13-H24 -7°	22.54
4	C1-S2-C3-C4 -69°; C9-C10-C11-O12 -12°; C10-C11-O13-H24 -4°	26.22

### CSc1cccc2ccc(C(C)(C)C)cc12

conformer	shape	ΔE (kJ/mol)
1	C1-S2-C3-C4 107°; C9-C10-C11-C12 179°	0.00
2	C1-S2-C3-C4 -107°; C9-C10-C11-C12 2°	3.18

### CSc1cccc2ccc(C(N)=O)cc12

conformer	shape	ΔE (kJ/mol)
1	C1-S2-C3-C4 106°; C9-C10-C11-N12 163°; C10-C11-N12-H24 -172°	0.00
2	C1-S2-C3-C4 104°; C9-C10-C11-N12 -168°; C10-C11-N12-H24 17°	2.18
3	C1-S2-C3-C4 109°; C9-C10-C11-N12 20°; C10-C11-N12-H24 22°	3.26